## Calculated acidities (gas phase, 298.15 K, ±0.5 kcal/mol)

### COC(CC1CC1)(OC)S(C)=O

ion formed	atom	deprotonation enthalpy (kcal/mol)
[CH2-]S(=O)C(CC1CC1)(OC)OC	C	376.2

### CN(C)C1CCCCC1O

ion formed	atom	deprotonation enthalpy (kcal/mol)
CN(C)C1CCCCC1[O-]	O	374.0

### CS(=O)C[N+](=O)[O-]

ion formed	atom	deprotonation enthalpy (kcal/mol)
CS(=O)[CH-][N+](=O)[O-]	C	335.4

### C#CC1(C)CCCCC1

ion formed	atom	deprotonation enthalpy (kcal/mol)
[C-]#CC1(C)CCCCC1	C	377.9